# Geometry, computed (isolated molecules, Å, at the energy minimum)

18
C4H8O5S
H 1.5850 2.0830 -1.7199
C 0.0404 0.5758 -1.6989
H -2.1326 0.4774 0.0236
C 1.3763 1.1169 -2.1733
O 0.6942 -0.5481 2.9487
O -0.1173 -2.3146 1.4675
H 2.1846 0.4428 -1.9019
S -0.5199 -1.3830 2.4624
O -1.2353 -1.7781 3.6068
H 1.0312 -0.0611 2.1632
O 0.9347 0.5653 0.5138
H -0.7798 1.2497 -1.9603
H -1.5056 -1.1726 -0.1304
H 1.3706 1.2358 -3.2541
H -0.1980 -0.3769 -2.1800
C -0.0123 0.3460 -0.2137
C -1.3260 -0.1934 0.3149
O -1.3902 -0.2647 1.7316

Structure: CCC(=O)COS(=O)(=O)O

27
C8H16N2S
H 1.3310 -0.5000 2.0434
H 0.5058 -1.0550 -2.0687
C 0.7411 -1.2953 0.0911
H 2.2726 1.1945 0.7099
N -1.1717 -0.2415 -1.1734
H -1.7327 -2.1041 -1.8819
H -3.0373 -1.1618 -1.1470
C -1.9843 -1.4220 -1.0678
H -1.4598 2.8875 1.2401
C 0.2627 -0.5170 -1.1485
C -0.0270 -2.5788 0.3781
H -1.4042 0.4134 -0.4306
H 0.1640 -3.3113 -0.4091
N -0.9260 2.2989 0.6166
H 0.5202 1.5985 -1.5490
H 1.0149 3.1961 0.6200
C 1.2113 1.0560 0.4940
C 0.7166 -0.2300 1.1842
H -0.3078 -0.0927 1.5348
S -1.8148 -2.3332 0.5083
C 1.0396 0.7937 -1.0272
H 0.5507 2.3324 2.0785
H 0.2929 -3.0183 1.3228
H 2.0157 0.6823 -1.4987
H -1.0504 2.6795 -0.3123
H 1.7837 -1.5789 -0.0970
C 0.4933 2.3072 0.9893

Structure: NC[C@H]1C[C@H]2CSCN[C@H]2C1

27
C8H16N2S
S -3.1463 0.3731 -1.0271
H 2.8180 -0.2366 -1.7327
C -2.7662 1.2373 0.5334
H -0.4050 0.1609 -1.8903
N -1.3630 1.3387 0.8382
H 0.5208 -1.3234 -1.7324
H -0.5336 -1.9285 0.2843
H 4.5318 0.1712 -0.1547
C 1.2098 0.2999 -0.4217
C -2.3150 -1.1697 -0.5772
N 3.6062 0.5371 0.0231
H 1.2245 1.3412 -0.7506
H 1.2601 -0.6340 1.5351
H -2.9023 -1.6619 0.2008
C 2.5973 -0.2646 -0.6645
H 3.4660 0.4899 1.0243
C -0.8814 -0.9649 -0.1036
H 2.5949 -1.3219 -0.3619
H -0.8953 1.8496 0.0988
H -3.2655 0.7104 1.3481
H -3.2028 2.2292 0.4438
H -2.3426 -1.8039 -1.4630
H -1.0932 -0.3587 1.9847
C 0.1067 -0.4820 -1.1742
H 1.0872 1.1250 1.6303
C 0.7992 0.2398 1.0645
C -0.7104 0.0467 1.0445

Structure: NC[C@H]1C[C@@H]2CSCN[C@@H]2C1